Calculated geometry and vibrations of Fc1ccc2ncccc2c1, C9H6FN (isolated molecules, Å, at the energy minimum)

Frequencies (harmonic, cm-1): 125, 175, 299, 309, 412, 426, 461, 481, 542, 545, 621, 647, 731, 777, 780, 802, 850, 881, 924, 966, 980, 982, 999, 1047, 1126, 1154, 1166, 1248, 1256, 1273, 1362, 1388, 1409, 1461, 1506, 1545, 1616, 1647, 1677, 3166, 3184, 3203, 3207, 3210, 3221
Zero-point energy: 79.8 kcal/mol
Entropy at 298.15 K (vibrations below 60 cm^-1 counted as 60): 360.6 J/(mol K)
Rotational constants (GHz): 2.909, 0.829, 0.645

17
Fc1ccc2ncccc2c1
F 3.1051 1.4276 1.3454
C 0.0079 -0.3275 1.8643
H -0.5759 -0.7846 2.6495
C -0.5087 -0.3660 0.5460
H 2.0617 1.2983 -1.0133
C -2.1757 -1.0183 -0.8781
H -1.9628 -0.5350 -2.9755
C -0.3094 0.1602 -1.8098
C 0.2346 0.2247 -0.5062
H 1.6281 0.3118 3.1186
N -1.7091 -0.9809 0.3486
H 0.2313 0.5997 -2.6373
C 1.9272 0.8501 1.0598
C -1.5134 -0.4616 -1.9962
H -3.1299 -1.5130 -1.0124
C 1.2119 0.2712 2.1231
C 1.4771 0.8434 -0.2264